# Isomers, calculated (isolated molecules, 298.15 K)

## C9H15N5O3 (±1.1 kJ/mol)

isomer,enthalpy above the lowest of these (kJ/mol)
CO[C@@H]1C[C@@H](NC(=O)Nc2cnon2)CCN1,0.1
CO[C@@H]1C[C@H](NC(=O)Nc2cnon2)CCN1,0.0

## C17H21BN2O4 (±1.4 kJ/mol)

isomer,enthalpy above the lowest of these (kJ/mol)
CC[C@@H]1C[C@](C#Cn2cnc3ccccc32)(CO)CO[C@H]1B(O)O,0.0
CC[C@@H]1C[C@](C#Cn2cnc3ccccc32)(CO)CO[C@@H]1B(O)O,15.8
CC[C@@H]1C[C@@](C#Cn2cnc3ccccc32)(CO)CO[C@@H]1B(O)O,7.4
CC[C@@H]1C[C@@](C#Cn2cnc3ccccc32)(CO)CO[C@H]1B(O)O,9.1

## C10H13NO (±2 kJ/mol)

isomer,enthalpy above the lowest of these (kJ/mol)
CNC(=O)Cc1ccc(C)cc1,0.0
C=CC[C@@H](O)c1ccc(N)cc1,106.6
COC[C@@H]1CN1c1ccccc1,229.6
OCC/N=C/Cc1ccccc1,120.8

## C9H16 (±0.8 kJ/mol)

isomer,enthalpy above the lowest of these (kJ/mol)
C[C@@H]1CC[C@H](C2CC2)C1,0.0
C[C@@H]1CC[C@@H](C2CC2)C1,0.7

## C10H19NO2S3 (±1.1 kJ/mol)

isomer,enthalpy above the lowest of these (kJ/mol)
CC[C@@]1(C[N+](=O)[O-])CSCSCC[C@]1(C)S,0.0
CC[C@@]1(C[N+](=O)[O-])CSCSCC[C@@]1(C)S,2.3

## C10H14O3 (±1 kJ/mol)

isomer,enthalpy above the lowest of these (kJ/mol)
O=C(/C=C\[C@@H](O)C1CCC1)[C@H]1CO1,2.0
O=C(/C=C\[C@@H](O)C1CCC1)[C@@H]1CO1,2.9
O=C(/C=C/[C@@H](O)C1CCC1)[C@H]1CO1,0.4
O=C(/C=C/[C@@H](O)C1CCC1)[C@@H]1CO1,0.0